# Computed bond strengths of Clc1nc2ccc(C3CC3)cc2[nH]1 (isolated molecules, 298.15 K, ±0.6 kcal/mol)

{"bond": "C-H", "radicals_formed": "Clc1nc2[c]cc(C3CC3)cc2[nH]1 + [H] (hydrogen atom)", "bond_dissociation_enthalpy_kcal_per_mol": 114.5}
{"bond": "C-H", "radicals_formed": "Clc1nc2ccc(C3CC3)[c]c2[nH]1 + [H] (hydrogen atom)", "bond_dissociation_enthalpy_kcal_per_mol": 113.4}
{"bond": "C-C", "radicals_formed": "Clc1nc2cc[c]cc2[nH]1 + [CH]1CC1", "bond_dissociation_enthalpy_kcal_per_mol": 112.6}
{"bond": "C-H", "radicals_formed": "Clc1nc2c[c]c(C3CC3)cc2[nH]1 + [H] (hydrogen atom)", "bond_dissociation_enthalpy_kcal_per_mol": 112.3}
{"bond": "C-H", "radicals_formed": "Clc1nc2ccc(C3[CH]C3)cc2[nH]1 + [H] (hydrogen atom)", "bond_dissociation_enthalpy_kcal_per_mol": 108.1}
{"bond": "C-Cl", "radicals_formed": "[Cl] (chlorine atom) + [c]1nc2ccc(C3CC3)cc2[nH]1", "bond_dissociation_enthalpy_kcal_per_mol": 98.6}
{"bond": "C-H", "radicals_formed": "Clc1nc2ccc([C]3CC3)cc2[nH]1 + [H] (hydrogen atom)", "bond_dissociation_enthalpy_kcal_per_mol": 97.0}
{"bond": "N-H", "radicals_formed": "ClC1=Nc2ccc(C3CC3)cc2[N]1 + [H] (hydrogen atom)", "bond_dissociation_enthalpy_kcal_per_mol": 94.4}